**Calculated heats of reaction (isolated molecules, 298.15 K, from a machine-learned potential, ±0.7 kcal/mol)**

| reaction | ΔH (kcal/mol) | ΔG (kcal/mol) |
| --- | --- | --- |
| CC(=O)Oc1ccc(N)cn1 + ClCl (chlorine) ⇌ CC(=O)Oc1ncc(N)cc1Cl + Cl (hydrogen chloride) | -27.9 | -27.2 |
| CC(=O)Oc1ccc(N)cn1 + C (methane) ⇌ CC (ethane) + Nc1ccc(OC=O)nc1 | 9.8 | 9.5 |
| CC(=O)Oc1ccc(N)cn1 + ClCl (chlorine) ⇌ CC(=O)Oc1ccc(N)c(Cl)n1 + Cl (hydrogen chloride) | -31.8 | -31.0 |
| CC(=O)Oc1ccc(N)cn1 + O (water) ⇌ CC(=O)O (acetic acid) + Nc1ccc(O)nc1 | -5.8 | -6.8 |
| C#CN1CCC(C)CC1 + [H][H] (hydrogen) ⇌ C=CN1CCC(C)CC1 | -46.4 | -37.1 |
| C#CN1CCC(C)CC1 + ClCl (chlorine) ⇌ C#CN1CCC(C)CC1Cl + Cl (hydrogen chloride) | -33.8 | -33.1 |
| C#CN1CCC(C)CC1 + ClCl (chlorine) ⇌ C#CN1CCC(C)C(Cl)C1 + Cl (hydrogen chloride) | -31.0 | -30.3 |
| CC(=O)NN1CCC(Cl)CC1=O + C (methane) ⇌ CC (ethane) + O=CNN1CCC(Cl)CC1=O | 9.5 | 9.4 |
| CC(=O)NN1CCC(Cl)CC1=O + ClCl (chlorine) ⇌ CC(=O)NN1CCC(Cl)(Cl)CC1=O + Cl (hydrogen chloride) | -27.8 | -26.9 |
| CC(=O)NN1CCC(Cl)CC1=O + ClCl (chlorine) ⇌ CC(=O)NN1CC(Cl)C(Cl)CC1=O + Cl (hydrogen chloride) | -28.1 | -27.2 |
| CC(=O)NN1CCC(Cl)CC1=O + O (water) ⇌ CC(=O)NN1CCC(O)CC1=O + Cl (hydrogen chloride) | 2.9 | 4.4 |